Conformers (computed, gas phase, atoms numbered as in the SMILES, hydrogens last, machine-learned potential, ±0.1 kcal/mol):

CSCOC(=O)[C@@H](O)Cc1ccccc1:

conformer: shape | energy above the lowest (kcal/mol)
1: C1-S2-C3-O4 -69°; S2-C3-O4-C5 -88°; C3-O4-C5-O6 -4°; O4-C5-C7-O8 141°; C5-C7-O8-H22 36°; hydrogen bond O8-H···O6 2.24 Å | 0.00
2: C1-S2-C3-O4 66°; S2-C3-O4-C5 86°; C3-O4-C5-O6 1°; O4-C5-C7-O8 -15°; C5-C7-O8-H22 46° | 0.19
3: C1-S2-C3-O4 68°; S2-C3-O4-C5 174°; C3-O4-C5-O6 -3°; O4-C5-C7-O8 147°; C5-C7-O8-H22 31°; hydrogen bond O8-H···O6 2.20 Å | 0.66
4: C1-S2-C3-O4 -70°; S2-C3-O4-C5 -82°; C3-O4-C5-O6 -7°; O4-C5-C7-O8 170°; C5-C7-O8-H22 9°; hydrogen bond O8-H···O6 2.06 Å | 1.12
5: C1-S2-C3-O4 70°; S2-C3-O4-C5 -178°; C3-O4-C5-O6 2°; O4-C5-C7-O8 -17°; C5-C7-O8-H22 47° | 1.80

CSCOC(=O)[C@@H](O)N(C)C:

1: C1-S2-C3-O4 67°; S2-C3-O4-C5 -178°; C3-O4-C5-O6 -3°; O4-C5-C7-O8 166°; C5-C7-O8-H18 17°; hydrogen bond O8-H···O6 2.08 Å | 0.00
2: C1-S2-C3-O4 -69°; S2-C3-O4-C5 -178°; C3-O4-C5-O6 0°; O4-C5-C7-O8 168°; C5-C7-O8-H18 15°; hydrogen bond O8-H···O6 2.06 Å | 0.50
3: C1-S2-C3-O4 -70°; S2-C3-O4-C5 174°; C3-O4-C5-O6 -1°; O4-C5-C7-O8 162°; C5-C7-O8-H18 20°; hydrogen bond O8-H···O6 2.10 Å | 0.56
4: C1-S2-C3-O4 66°; S2-C3-O4-C5 83°; C3-O4-C5-O6 6°; O4-C5-C7-O8 -52°; C5-C7-O8-H18 65° | 1.34

CSCOC(=O)[C@@H](O)OC(C)=O:

1: C1-S2-C3-O4 70°; S2-C3-O4-C5 -167°; C3-O4-C5-O6 -7°; O4-C5-C7-O8 -172°; C5-C7-O8-H19 17°; hydrogen bond O8-H···O6 2.16 Å | 0.00
2: C1-S2-C3-O4 71°; S2-C3-O4-C5 84°; C3-O4-C5-O6 2°; O4-C5-C7-O8 165°; C5-C7-O8-H19 26°; hydrogen bond O8-H···O6 2.15 Å | 0.03
3: C1-S2-C3-O4 -67°; S2-C3-O4-C5 -162°; C3-O4-C5-O6 -1°; O4-C5-C7-O8 170°; C5-C7-O8-H19 25°; hydrogen bond O8-H···O6 2.16 Å | 1.01
4: C1-S2-C3-O4 71°; S2-C3-O4-C5 -146°; C3-O4-C5-O6 -5°; O4-C5-C7-O8 107°; C5-C7-O8-H19 51° | 1.56

CSCOC(=O)[C@@H](O)SC:

1: C1-S2-C3-O4 -79°; S2-C3-O4-C5 101°; C3-O4-C5-O6 -3°; O4-C5-C7-O8 156°; C5-C7-O8-H17 24°; hydrogen bond O8-H···O6 2.12 Å | 0.00
2: C1-S2-C3-O4 68°; S2-C3-O4-C5 -167°; C3-O4-C5-O6 -6°; O4-C5-C7-O8 158°; C5-C7-O8-H17 20°; hydrogen bond O8-H···O6 2.10 Å | 0.09
3: C1-S2-C3-O4 69°; S2-C3-O4-C5 -177°; C3-O4-C5-O6 -5°; O4-C5-C7-O8 157°; C5-C7-O8-H17 21°; hydrogen bond O8-H···O6 2.11 Å | 0.13
4: C1-S2-C3-O4 -78°; S2-C3-O4-C5 100°; C3-O4-C5-O6 -1°; O4-C5-C7-O8 162°; C5-C7-O8-H17 31°; hydrogen bond O8-H···O6 2.17 Å | 0.46
5: C1-S2-C3-O4 -69°; S2-C3-O4-C5 -177°; C3-O4-C5-O6 -1°; O4-C5-C7-O8 159°; C5-C7-O8-H17 33°; hydrogen bond O8-H···O6 2.19 Å | 1.28

N#C[C@@H](O)C(=O)OCC(N)=O:

1: C2-C3-O4-H13 105°; C2-C3-C5-O6 -116°; C3-C5-O7-C8 -171°; C5-O7-C8-C9 93°; O7-C8-C9-N10 5°; hydrogen bond O4-H···O6 2.10 Å | 0.00
2: C2-C3-O4-H13 116°; C2-C3-C5-O6 -121°; C3-C5-O7-C8 173°; C5-O7-C8-C9 -71°; O7-C8-C9-N10 175°; hydrogen bond O4-H···O6 2.06 Å | 1.99
3: C2-C3-O4-H13 94°; C2-C3-C5-O6 -107°; C3-C5-O7-C8 -174°; C5-O7-C8-C9 -88°; O7-C8-C9-N10 60°; hydrogen bond O4-H···O6 2.16 Å; hydrogen bond N10-H···O6 2.12 Å | 2.46
4: C2-C3-O4-H13 67°; C2-C3-C5-O6 106°; C3-C5-O7-C8 174°; C5-O7-C8-C9 -89°; O7-C8-C9-N10 -5° | 3.01

N#C[C@@H](O)C(=O)OCF:

1: C2-C3-O4-H11 101°; C2-C3-C5-O6 -112°; C3-C5-O7-C8 -179°; C5-O7-C8-F9 -82°; hydrogen bond O4-H···O6 2.12 Å | 0.00
2: C2-C3-O4-H11 99°; C2-C3-C5-O6 -111°; C3-C5-O7-C8 -176°; C5-O7-C8-F9 81°; hydrogen bond O4-H···O6 2.13 Å | 0.47
3: C2-C3-O4-H11 98°; C2-C3-C5-O6 -109°; C3-C5-O7-C8 -177°; C5-O7-C8-F9 -177°; hydrogen bond O4-H···O6 2.13 Å | 1.76
4: C2-C3-O4-H11 69°; C2-C3-C5-O6 97°; C3-C5-O7-C8 -179°; C5-O7-C8-F9 84° | 2.28
5: C2-C3-O4-H11 70°; C2-C3-C5-O6 89°; C3-C5-O7-C8 179°; C5-O7-C8-F9 174° | 3.68